A relaxed molecule: calculated positions (nm); atoms in no particular order

atom x y z
C1 0.1317 -0.3744 -0.1154
C2 0.2486 -0.1222 -0.0946
H3 -0.0448 -0.2818 -0.0389
C4 0.0327 -0.0308 -0.0022
O5 0.0192 0.1865 0.1031
C6 0.0846 0.0800 0.0529
H7 -0.3267 -0.0479 0.2523
H8 -0.1221 0.3849 -0.0941
C9 0.2639 -0.3535 -0.1513
C10 0.3236 -0.2285 -0.1417
H11 -0.1294 0.5270 0.0192
C12 -0.1241 0.1880 0.0953
H13 0.4262 -0.2162 -0.1724
H14 0.1913 0.0941 0.0629
O15 0.2870 -0.5749 -0.2104
C16 -0.1656 0.3305 0.1158
H17 -0.3214 -0.0014 0.0736
C18 0.1150 -0.1395 -0.0552
H19 -0.1432 0.3704 0.2137
C20 -0.1580 0.4249 -0.0004
C21 0.0583 -0.2669 -0.0679
N22 0.3425 -0.4662 -0.2018
H23 0.0887 -0.4728 -0.1248
H24 -0.0741 -0.0467 -0.0034
C25 -0.1840 0.0977 0.1988
H26 -0.3539 0.4475 0.1032
H27 -0.1544 0.1559 -0.0051
H28 0.2939 -0.0242 -0.0904
C29 -0.2917 0.3776 0.0495
H30 -0.1452 0.1099 0.2993
O31 0.4590 -0.4452 -0.2324
C32 -0.2822 0.0115 0.1738
H33 -0.3456 0.3063 -0.0110

Bonds of each atom but hydrogen, with their lengths:
C1: C9 0.1386, C21 0.1386, H23 0.1078
C2: C10 0.1384, C18 0.1404, H28 0.1080
C4: C6 0.1342, C18 0.1463, H24 0.1080
O5: C6 0.1347, C12 0.1435
C6: C4 0.1342, O5 0.1347, H14 0.1081
C9: C1 0.1386, C10 0.1389, N22 0.1464
C10: C2 0.1384, C9 0.1389, H13 0.1078
C12: O5 0.1435, C16 0.1498, C25 0.1498, H27 0.1097
O15: N22 0.1224
C16: C12 0.1498, H19 0.1081, C20 0.1499, C29 0.1501
C18: C2 0.1404, C4 0.1463, C21 0.1400
C20: H8 0.1080, H11 0.1078, C16 0.1499, C29 0.1503
C21: C1 0.1386, H3 0.1081, C18 0.1400
N22: C9 0.1464, O15 0.1224, O31 0.1223
C25: C12 0.1498, H30 0.1084, C32 0.1330
C29: C16 0.1501, C20 0.1503, H26 0.1079, H33 0.1079
O31: N22 0.1223
C32: H7 0.1080, H17 0.1084, C25 0.1330

Double bonds: C4=C6, O15=N22, C25=C32
Aromatic bonds: C1:C9, C1:C21, C2:C10, C2:C18, C9:C10, C18:C21

C12 [C@H]: H27, O5, C16 anticlockwise seen from C25
C6=C4 E: O5 and C18 on opposite sides

SMILES: C=C[C@H](O/C=C/c1ccc([N+](=O)[O-])cc1)C1CC1

Atoms in the order of the SMILES: C32, C25, C12, O5, C6, C4, C18, C21, C1, C9, N22, O15, O31, C10, C2, C16, C29, C20